Electron affinities of radicals (calculated, isolated molecules, 298.15 K, from a machine-learned potential, ±0.5 kcal/mol):

radical: anion, electron affinity (kcal/mol)
- C=CC1CCC(=O)[C](C(=O)O)C1: C=CC1CCC(=O)[C-](C(=O)O)C1, 71.2
- C=CC1CCC(=O)C(C([O])=O)C1: C=CC1CCC(=O)C(C(=O)[O-])C1, 90.7